**Electron affinities of radicals, computed (gas phase, 298.15 K, machine-learned potential, ±0.03 eV)**

{"radical": "CCCc1cnc2ccc(B([O])O)c(C(O)NC(C)=O)c2c1C", "anion": "CCCc1cnc2ccc(B([O-])O)c(C(O)NC(C)=O)c2c1C", "electron_affinity_ev": 4.005}
{"radical": "[CH2]C(=O)NC(O)c1c(B(O)O)ccc2ncc(CCC)c(C)c12", "anion": "[CH2-]C(=O)NC(O)c1c(B(O)O)ccc2ncc(CCC)c(C)c12", "electron_affinity_ev": 2.681}